## Conformers (computed, isolated molecules, atoms numbered as in the SMILES, hydrogens last, ±0.004 eV)

### CN(C)[C@H]1CC[C@H](OC(F)(F)F)C1=O

conformer: shape | relative energy (eV)
- 1: C1-N2-C4-C5 178°; C6-C7-O8-C9 136°; C7-O8-C9-F10 56° | 0.000
- 2: C1-N2-C4-C5 -75°; C6-C7-O8-C9 130°; C7-O8-C9-F10 178° | 0.001
- 3: C1-N2-C4-C5 -63°; C6-C7-O8-C9 95°; C7-O8-C9-F10 -176° | 0.042
- 4: C1-N2-C4-C5 -74°; C6-C7-O8-C9 -49°; C7-O8-C9-F10 -41° | 0.059
- 5: C1-N2-C4-C5 174°; C6-C7-O8-C9 -47°; C7-O8-C9-F10 79° | 0.062

### CC(C)(C)[C@H](N)C(=O)NC[N+](=O)[O-]

- 1: C1-C2-C5-N6 -177°; C2-C5-N6-H24 171°; C2-C5-C7-O8 -85°; C5-C7-N9-C10 165°; C7-N9-C10-N11 -79° | 0.000
- 2: C1-C2-C5-N6 176°; C2-C5-N6-H24 45°; C2-C5-C7-O8 -82°; C5-C7-N9-C10 -176°; C7-N9-C10-N11 82° | 0.014
- 3: C1-C2-C5-N6 60°; C2-C5-N6-H24 165°; C2-C5-C7-O8 -80°; C5-C7-N9-C10 -178°; C7-N9-C10-N11 86° | 0.015
- 4: C1-C2-C5-N6 72°; C2-C5-N6-H24 70°; C2-C5-C7-O8 -29°; C5-C7-N9-C10 -169°; C7-N9-C10-N11 79°; hydrogen bond N9-H···N6 2.07 Å | 0.034
- 5: C1-C2-C5-N6 73°; C2-C5-N6-H24 -40°; C2-C5-C7-O8 -45°; C5-C7-N9-C10 168°; C7-N9-C10-N11 -78° | 0.056

### OCCC/N=C\Oc1ccccc1

- 1: H14-O1-C2-C3 45°; O1-C2-C3-C4 -73°; C2-C3-C4-N5 58°; C3-C4-N5-C6 159°; N5-C6-O7-C8 -167°; hydrogen bond O1-H···N5 2.02 Å | 0.000
- 2: H14-O1-C2-C3 46°; O1-C2-C3-C4 -73°; C2-C3-C4-N5 57°; C3-C4-N5-C6 154°; N5-C6-O7-C8 -165°; hydrogen bond O1-H···N5 2.01 Å | 0.001
- 3: H14-O1-C2-C3 -47°; O1-C2-C3-C4 72°; C2-C3-C4-N5 -57°; C3-C4-N5-C6 -146°; N5-C6-O7-C8 165°; hydrogen bond O1-H···N5 2.01 Å | 0.002
- 4: H14-O1-C2-C3 73°; O1-C2-C3-C4 -46°; C2-C3-C4-N5 -43°; C3-C4-N5-C6 -91°; N5-C6-O7-C8 -167° | 0.076
- 5: H14-O1-C2-C3 -65°; O1-C2-C3-C4 -63°; C2-C3-C4-N5 -67°; C3-C4-N5-C6 178°; N5-C6-O7-C8 170° | 0.113

### N#CCC[SiH2]C1CC1

- 1: C2-C3-C4-Si5 -60°; C3-C4-Si5-C6 -47°; C4-Si5-C6-C7 152° | 0.000
- 2: C2-C3-C4-Si5 179°; C3-C4-Si5-C6 -58°; C4-Si5-C6-C7 154° | 0.006
- 3: C2-C3-C4-Si5 180°; C3-C4-Si5-C6 -180°; C4-Si5-C6-C7 -83° | 0.019
- 4: C2-C3-C4-Si5 -57°; C3-C4-Si5-C6 -44°; C4-Si5-C6-C7 -80° | 0.033
- 5: C2-C3-C4-Si5 -66°; C3-C4-Si5-C6 -179°; C4-Si5-C6-C7 -85° | 0.040

### CSC[C@](C)(COC(F)(F)F)c1cnncc1F

- 1: C1-S2-C3-C4 -88°; S2-C3-C4-C5 -61°; C3-C4-C6-O7 -179°; C4-C6-O7-C8 175°; C6-O7-C8-F9 59° | 0.000
- 2: C1-S2-C3-C4 88°; S2-C3-C4-C5 176°; C3-C4-C6-O7 174°; C4-C6-O7-C8 177°; C6-O7-C8-F9 59° | 0.002
- 3: C1-S2-C3-C4 89°; S2-C3-C4-C5 176°; C3-C4-C6-O7 60°; C4-C6-O7-C8 -172°; C6-O7-C8-F9 -59° | 0.012
- 4: C1-S2-C3-C4 -89°; S2-C3-C4-C5 -60°; C3-C4-C6-O7 61°; C4-C6-O7-C8 -179°; C6-O7-C8-F9 -180° | 0.015
- 5: C1-S2-C3-C4 -179°; S2-C3-C4-C5 -68°; C3-C4-C6-O7 178°; C4-C6-O7-C8 146°; C6-O7-C8-F9 177° | 0.035

### C=C(C)[C@H]1CC[C@@H](c2ccc(Cl)cc2)C1=O

- 1: C1-C2-C4-C5 -9°; C6-C7-C8-C9 -115° | 0.000
- 2: C1-C2-C4-C5 115°; C6-C7-C8-C9 4° | 0.020
- 3: C1-C2-C4-C5 -14°; C6-C7-C8-C9 -80° | 0.047
- 4: C1-C2-C4-C5 -103°; C6-C7-C8-C9 1° | 0.051
- 5: C1-C2-C4-C5 -9°; C6-C7-C8-C9 6° | 0.052